Calculated bond dissociation enthalpy by substituent (isolated molecules, 298.15 K, from a machine-learned potential, ±0.5 kcal/mol)

substituent: molecule | product | bond dissociation enthalpy (kcal/mol)
- carbamoyl: NC(=O)C1CNC(=O)C1 | NC(=O)C1C[N]C(=O)C1 + [H] | 107.4
- amino: NC1CNC(=O)C1 | NC1C[N]C(=O)C1 + [H] | 107.9
- phenyl: O=C1CC(c2ccccc2)CN1 | O=C1CC(c2ccccc2)C[N]1 + [H] | 107.9
- vinyl: C=CC1CNC(=O)C1 | C=CC1C[N]C(=O)C1 + [H] | 107.9
- carboxy: O=C1CC(C(=O)O)CN1 | O=C1CC(C(=O)O)C[N]1 + [H] | 108.0
- ethynyl: C#CC1CNC(=O)C1 | C#CC1C[N]C(=O)C1 + [H] | 108.2
- bromo: O=C1CC(Br)CN1 | O=C1CC(Br)C[N]1 + [H] | 108.3
- methylsulfonyl: CS(=O)(=O)C1CNC(=O)C1 | CS(=O)(=O)C1C[N]C(=O)C1 + [H] | 108.4
- mercapto: O=C1CC(S)CN1 | O=C1CC(S)C[N]1 + [H] | 108.4
- formyl: O=CC1CNC(=O)C1 | O=CC1C[N]C(=O)C1 + [H] | 108.6
- cyano: N#CC1CNC(=O)C1 | N#CC1C[N]C(=O)C1 + [H] | 108.6
- acetamido: CC(=O)NC1CNC(=O)C1 | CC(=O)NC1C[N]C(=O)C1 + [H] | 108.8

- isopropyl: CC(C)N1C=CNC=C1 | CC(C)N1C=[C]NC=C1 + [H] | 98.1
- 2-oxopropyl: CC(=O)CN1C=CNC=C1 | CC(=O)CN1C=[C]NC=C1 + [H] | 98.3
- 4-methylphenyl: Cc1ccc(N2C=CNC=C2)cc1 | Cc1ccc(N2C=[C]NC=C2)cc1 + [H] | 99.1
- dimethylphosphino: CP(C)N1C=CNC=C1 | CP(C)N1C=[C]NC=C1 + [H] | 99.8
- 4-chlorophenyl: Clc1ccc(N2C=CNC=C2)cc1 | Clc1ccc(N2C=[C]NC=C2)cc1 + [H] | 100.3
- propynyl: CC#CN1C=CNC=C1 | CC#CN1C=[C]NC=C1 + [H] | 100.4
- 4-cyanophenyl: N#Cc1ccc(N2C=CNC=C2)cc1 | N#Cc1ccc(N2C=[C]NC=C2)cc1 + [H] | 102.4
- fluoromethyl: FCN1C=CNC=C1 | FCN1C=[C]NC=C1 + [H] | 102.6
- difluoromethyl: FC(F)N1C=CNC=C1 | FC(F)N1C=[C]NC=C1 + [H] | 103.2
- methylsulfinyl: CS(=O)N1C=CNC=C1 | CS(=O)N1C=[C]NC=C1 + [H] | 104.3
- methoxycarbonyl: COC(=O)N1C=CNC=C1 | COC(=O)N1C=[C]NC=C1 + [H] | 105.9
- methylsulfonyl: CS(=O)(=O)N1C=CNC=C1 | CS(=O)(=O)N1C=[C]NC=C1 + [H] | 107.0

- tert-butyl: CC(C)(C)c1nc2ccc(S)cc2[nH]1 | CC(C)(C)c1nc2ccc(S)[c]c2[nH]1 + [H] | 113.6
- methyl: Cc1nc2ccc(S)cc2[nH]1 | Cc1nc2ccc(S)[c]c2[nH]1 + [H] | 113.7
- aminomethyl: NCc1nc2ccc(S)cc2[nH]1 | NCc1nc2ccc(S)[c]c2[nH]1 + [H] | 113.7
- H: Sc1ccc2nc[nH]c2c1 | Sc1[c]c2[nH]cnc2cc1 + [H] | 113.7
- phenyl: Sc1ccc2nc(-c3ccccc3)[nH]c2c1 | Sc1[c]c2[nH]c(-c3ccccc3)nc2cc1 + [H] | 113.7
- mercapto: Sc1ccc2nc(S)[nH]c2c1 | Sc1[c]c2[nH]c(S)nc2cc1 + [H] | 113.9
- hydroxy: Oc1nc2ccc(S)cc2[nH]1 | Oc1nc2ccc(S)[c]c2[nH]1 + [H] | 114.0
- dimethylamino: CN(C)c1nc2ccc(S)cc2[nH]1 | CN(C)c1nc2ccc(S)[c]c2[nH]1 + [H] | 114.0
- trifluoromethyl: FC(F)(F)c1nc2ccc(S)cc2[nH]1 | FC(F)(F)c1nc2ccc(S)[c]c2[nH]1 + [H] | 114.1
- cyano: N#Cc1nc2ccc(S)cc2[nH]1 | N#Cc1nc2ccc(S)[c]c2[nH]1 + [H] | 114.2
- methylsulfonyl: CS(=O)(=O)c1nc2ccc(S)cc2[nH]1 | CS(=O)(=O)c1nc2ccc(S)[c]c2[nH]1 + [H] | 114.2
- carboxy: O=C(O)c1nc2ccc(S)cc2[nH]1 | O=C(O)c1nc2ccc(S)[c]c2[nH]1 + [H] | 114.3